Isomers (computed, isolated molecules, 298.15 K, from a machine-learned potential, ±0.9 kJ/mol)

C4H6FNO:

isomer	relative enthalpy (kJ/mol)
O=CC/C=N/CF	0.0
O=CC/C=N\CF	16.5

C6H8O2S:

isomer	relative enthalpy (kJ/mol)
O=C[C@H]1C[C@H]2SCO[C@@H]12	0.0
O=C[C@H]1C[C@@H]2SCO[C@H]12	7.8
O=C[C@H]1C[C@H]2SCO[C@H]12	99.9
O=C[C@H]1C[C@@H]2SCO[C@@H]12	103.4

C8H8O4:

isomer	relative enthalpy (kJ/mol)
C#C[C@H]1C[C@H](C(=O)OC)C(=O)O1	0.0
C#C[C@H]1C[C@@H](C(=O)OC)C(=O)O1	2.7

C10H16OS2:

isomer	relative enthalpy (kJ/mol)
CC(=O)[C@]12CCCS[C@H]1CSCC2	0.0
CC(=O)[C@]12CCCS[C@@H]1CSCC2	8.5